Calculated conformers (isolated molecules, atoms numbered as in the SMILES, hydrogens last, from a machine-learned potential, ±0.004 eV)

C=C/C(C)=C\C#CC:

| conformer | shape | relative energy (eV) |
| --- | --- | --- |
| 1 | C1-C2-C3-C4 0° | 0.000 |
| 2 | C1-C2-C3-C4 153° | 0.168 |

C=C/C(C)=C/C(=C)C:

| conformer | shape | relative energy (eV) |
| --- | --- | --- |
| 1 | C1-C2-C3-C4 -4°; C3-C5-C6-C7 45° | 0.000 |
| 2 | C1-C2-C3-C4 1°; C3-C5-C6-C7 -179° | 0.016 |
| 3 | C1-C2-C3-C4 -144°; C3-C5-C6-C7 42° | 0.122 |
| 4 | C1-C2-C3-C4 -142°; C3-C5-C6-C7 -179° | 0.153 |

C=C/C(C)=C\C(=C)C:

| conformer | shape | relative energy (eV) |
| --- | --- | --- |
| 1 | C1-C2-C3-C4 7°; C3-C5-C6-C7 49° | 0.000 |
| 2 | C1-C2-C3-C4 0°; C3-C5-C6-C7 -180° | 0.020 |
| 3 | C1-C2-C3-C4 118°; C3-C5-C6-C7 173° | 0.170 |
| 4 | C1-C2-C3-C4 -129°; C3-C5-C6-C7 54° | 0.215 |

C=C/C(C)=C/C1CC1:

| conformer | shape | relative energy (eV) |
| --- | --- | --- |
| 1 | C1-C2-C3-C4 0°; C3-C5-C6-C7 -148° | 0.000 |
| 2 | C1-C2-C3-C4 0°; C3-C5-C6-C7 -37° | 0.090 |
| 3 | C1-C2-C3-C4 -141°; C3-C5-C6-C7 77° | 0.146 |
| 4 | C1-C2-C3-C4 -142°; C3-C5-C6-C7 -36° | 0.238 |

C=C/C(C)=C\C1CC1:

| conformer | shape | relative energy (eV) |
| --- | --- | --- |
| 1 | C1-C2-C3-C4 1°; C3-C5-C6-C7 59° | 0.000 |
| 2 | C1-C2-C3-C4 1°; C3-C5-C6-C7 -148° | 0.000 |
| 3 | C1-C2-C3-C4 135°; C3-C5-C6-C7 136° | 0.059 |
| 4 | C1-C2-C3-C4 0°; C3-C5-C6-C7 37° | 0.098 |
| 5 | C1-C2-C3-C4 145°; C3-C5-C6-C7 -124° | 0.141 |

C=C/C(C)=C\C1CCC1:

| conformer | shape | relative energy (eV) |
| --- | --- | --- |
| 1 | C1-C2-C3-C4 1°; C3-C5-C6-C7 128° | 0.000 |
| 2 | C1-C2-C3-C4 0°; C3-C5-C6-C7 -179° | 0.073 |
| 3 | C1-C2-C3-C4 0°; C3-C5-C6-C7 55° | 0.136 |
| 4 | C1-C2-C3-C4 139°; C3-C5-C6-C7 108° | 0.162 |